## Computed reaction thermochemistry (isolated molecules, 298.15 K, ±0.7 kcal/mol)

| reaction | type | ΔH (kcal/mol) |
| --- | --- | --- |
| C=CC(SCCCl)C(C)(C)C ⇌ C=CSC(C=C)C(C)(C)C + Cl | reverse of the addition of hydrogen chloride to the C=C bond | 14.3 |
| C=CSC(C)C=C + CC(C)C ⇌ C=CSC(C=C)C(C)(C)C + C | reverse of the exchange of groups with methane | -3.6 |
| CC(C)CC(=O)C(Br)C(Br)Cc1ccccc1 ⇌ CC(C)CC(=O)C=CCc1ccccc1 + BrBr | reverse of the addition of bromine to the C=C bond | 26.7 |
| CC(C)CC(=O)C(Br)CCc1ccccc1 ⇌ CC(C)CC(=O)C=CCc1ccccc1 + Br | reverse of the addition of hydrogen bromide to the C=C bond | 14.9 |
| COC(=O)C1(Cl)CCCCC1C + Cl ⇌ COC(=O)C1CCCCC1C + ClCl | reverse of the chlorination of a saturated carbon | 28.0 |
| CC1CCCCC1C(=O)O + CO ⇌ COC(=O)C1CCCCC1C + O | reverse of the hydrolysis of the C(=O)-O bond | -5.0 |